Calculated reaction energies (gas phase, 298.15 K, machine-learned potential, ±5 kJ/mol):

| reaction | type | heat of reaction (kJ/mol) |
| --- | --- | --- |
| O=S(=O)(Nc1c[nH]cc1F)c1ccccc1B(O)O + nitric acid, O[N+](=O)[O-] -> O=[N+]([O-])c1[nH]cc(NS(=O)(=O)c2ccccc2B(O)O)c1F + water, O | nitration of the aromatic ring with nitric acid | -101 |
| O=S(=O)(Nc1c[nH]cc1F)c1ccccc1B(O)O + nitric acid, O[N+](=O)[O-] -> O=[N+]([O-])c1[nH]cc(F)c1NS(=O)(=O)c1ccccc1B(O)O + water, O | nitration of the aromatic ring with nitric acid | -104 |
| O=S(=O)(Nc1c[nH]cc1F)c1ccccc1B(O)O + chlorine, ClCl -> O=S(=O)(Nc1c[nH]cc1F)c1c(Cl)cccc1B(O)O + hydrogen chloride, Cl | chlorination of the aromatic ring | -92 |
| O=S(=O)(Nc1c[nH]cc1F)c1ccccc1B(O)O + chlorine, ClCl -> O=S(=O)(Nc1c[nH]cc1F)c1ccc(Cl)cc1B(O)O + hydrogen chloride, Cl | chlorination of the aromatic ring | -114 |
| O=S(=O)(Nc1cc(F)cc(CCO)n1)c1ccc[nH]1 + nitric acid, O[N+](=O)[O-] -> O=[N+]([O-])c1c[nH]c(S(=O)(=O)Nc2cc(F)cc(CCO)n2)c1 + water, O | nitration of the aromatic ring with nitric acid | -139 |
| O=S(=O)(Nc1cc(F)cc(CCO)n1)c1ccc[nH]1 + nitric acid, O[N+](=O)[O-] -> O=[N+]([O-])c1ccc(S(=O)(=O)Nc2cc(F)cc(CCO)n2)[nH]1 + water, O | nitration of the aromatic ring with nitric acid | -136 |
| O=S(=O)(Nc1cc(F)cc(CCO)n1)c1ccc[nH]1 + chlorine, ClCl -> O=S(=O)(Nc1cc(F)cc(CCO)n1)c1cc(Cl)c[nH]1 + hydrogen chloride, Cl | chlorination of the aromatic ring | -111 |
| O=S(=O)(Nc1cc(F)cc(CCO)n1)c1ccc[nH]1 + chlorine, ClCl -> O=S(=O)(Nc1cc(F)cc(C(Cl)CO)n1)c1ccc[nH]1 + hydrogen chloride, Cl | chlorination of a saturated carbon | -134 |